## Reaction enthalpies from bond strengths (calculated, gas phase, 298.15 K, bond dissociation enthalpies in kJ/mol, ±2 kJ/mol)

O=C(Cl)c1nnon1 + chloromethane (CCl) -> Cc1nnon1 + O=C(Cl)Cl; broken C-C in O=C(Cl)c1nnon1 420, C-Cl in chloromethane (CCl) 350; formed C-C in Cc1nnon1 493, C-Cl in O=C(Cl)Cl 320; ΔH 770 - 813 = -43 kJ/mol